# Calculated reaction enthalpies from bond strengths (isolated molecules, 298.15 K, bond dissociation enthalpies in kJ/mol, ±1.9 kJ/mol)

C=C(C)C(=N)COC + hydrogen bromide, Br → bromomethane, CBr + C=C(C)C(=N)CO
Broken: C-O in C=C(C)C(=N)COC 351.2, Br-H in hydrogen bromide, Br 364.7
Formed: C-Br in bromomethane, CBr 293.5, O-H in C=C(C)C(=N)CO 448.0
ΔH = 715.9 - 741.5 = -25.6 kJ/mol

C=CCC(=N)OC + hydrogen bromide, Br → C=CCC(=N)Br + methanol, CO
Broken: C-O in C=CCC(=N)OC 415.8, Br-H in hydrogen bromide, Br 364.7
Formed: C-Br in C=CCC(=N)Br 302.1, O-H in methanol, CO 438.1
ΔH = 780.5 - 740.2 = 40.3 kJ/mol

C=CCC(C)=N + chloromethane, CCl → ethane, CC + C=CCC(=N)Cl
Broken: C-C in C=CCC(C)=N 374.7, C-Cl in chloromethane, CCl 349.7
Formed: C-C in ethane, CC 376.5, C-Cl in C=CCC(=N)Cl 363.6
ΔH = 724.4 - 740.1 = -15.7 kJ/mol